## Calculated bond strengths (gas phase, 298.15 K, some bonds left out, ±1.9 kJ/mol)

### C=C(C)CC(=O)c1ccc([N+](=O)[O-])cc1

bond: radicals formed, bond dissociation enthalpy (kJ/mol)
C-C: C=[C]CC(=O)c1ccc([N+](=O)[O-])cc1 + [CH3], 418.1
C-C: C=[C]C + [CH2]C(=O)c1ccc([N+](=O)[O-])cc1, 387.4
C-C: [CH2]C(=C)C + O=[C]c1ccc([N+](=O)[O-])cc1, 299.9
C-C: C=C(C)C[C]=O + O=[N+]([O-])c1cc[c]cc1, 405.9
C-H: [CH]=C(C)CC(=O)c1ccc([N+](=O)[O-])cc1 + [H], 468.4
C-H: [CH2]C(=C)CC(=O)c1ccc([N+](=O)[O-])cc1 + [H], 370.5
C-H: C=C(C)[CH]C(=O)c1ccc([N+](=O)[O-])cc1 + [H], 350.2
C-H: C=C(C)CC(=O)c1[c]cc([N+](=O)[O-])cc1 + [H], 469.5
C-H: C=C(C)CC(=O)c1c[c]c([N+](=O)[O-])cc1 + [H], 483.1

### C=C(C)CC=O

C-C: C=[C]CC=O + [CH3], 419.5
C-C: C=[C]C + [CH2]C=O, 381.6
C-C: [CH2]C(=C)C + [CH]=O, 293.0
C-H: [CH]=C(C)CC=O + [H], 469.3
C-H: [CH2]C(=C)CC=O + [H], 371.1
C-H: C=C(C)[CH]C=O + [H], 342.0
C-H: C=C(C)C[C]=O + [H], 371.8

### C=CC(=O)CC(=C)C

C-C: [CH]=C + C=C(C)C[C]=O, 396.5
C-C: C=C[C]=O + [CH2]C(=C)C, 293.1
C-C: [CH2]C(=O)C=C + C=[C]C, 387.7
C-C: C=[C]CC(=O)C=C + [CH3], 417.6
C-H: [CH]=CC(=O)CC(=C)C + [H], 462.7
C-H: C=[C]C(=O)CC(=C)C + [H], 450.8
C-H: C=CC(=O)[CH]C(=C)C + [H], 343.9
C-H: [CH]=C(C)CC(=O)C=C + [H], 468.6
C-H: [CH2]C(=C)CC(=O)C=C + [H], 371.2

### C=CC(=O)CCC

C-C: [CH]=C + CCC[C]=O, 397.6
C-C: C=C[C]=O + [CH2]CC, 350.3
C-C: [CH2]C(=O)C=C + [CH2]C, 350.2
C-C: [CH2]CC(=O)C=C + [CH3], 374.8
C-H: [CH]=CC(=O)CCC + [H], 462.2
C-H: C=[C]C(=O)CCC + [H], 453.6
C-H: C=CC(=O)[CH]CC + [H], 382.1
C-H: C=CC(=O)C[CH]C + [H], 413.7
C-H: [CH2]CCC(=O)C=C + [H], 424.3

### C=CC(=O)CCF

C-C: [CH]=C + O=[C]CCF, 402.7
C-C: C=C[C]=O + [CH2]CF, 352.2
C-C: [CH2]C(=O)C=C + [CH2]F, 361.4
C-F: [CH2]CC(=O)C=C + [F], 471.0
C-H: [CH]=CC(=O)CCF + [H], 464.8
C-H: C=[C]C(=O)CCF + [H], 455.3
C-H: C=CC(=O)[CH]CF + [H], 390.0
C-H: C=CC(=O)C[CH]F + [H], 419.4

### C=CC(=O)CN(C)C

C-C: [CH]=C + CN(C)C[C]=O, 391.9
C-C: C=C[C]=O + [CH2]N(C)C, 311.6
C-N: [CH2]C(=O)C=C + C[N]C, 306.3
C-N: C=CC(=O)C[N]C + [CH3], 332.0
C-H: [CH]=CC(=O)CN(C)C + [H], 463.1
C-H: C=[C]C(=O)CN(C)C + [H], 452.8
C-H: C=CC(=O)[CH]N(C)C + [H], 326.6
C-H: [CH2]N(C)CC(=O)C=C + [H], 391.5